# Conformers of CN(C)CC(=O)NCF, calculated (isolated molecules, atoms numbered as in the SMILES, hydrogens last, from a machine-learned potential, ±0.4 kJ/mol)

conformer: shape, energy above the lowest (kJ/mol)
- 1: C1-N2-C4-C5 -163°; N2-C4-C5-O6 -153°; C4-C5-N7-C8 -173°; C5-N7-C8-F9 89°, 0.0
- 2: C1-N2-C4-C5 -160°; N2-C4-C5-O6 -159°; C4-C5-N7-C8 171°; C5-N7-C8-F9 -91°, 1.7
- 3: C1-N2-C4-C5 173°; N2-C4-C5-O6 117°; C4-C5-N7-C8 -13°; C5-N7-C8-F9 -77°, 15.6
- 4: C1-N2-C4-C5 67°; N2-C4-C5-O6 -72°; C4-C5-N7-C8 -171°; C5-N7-C8-F9 90°, 20.7
- 5: C1-N2-C4-C5 -177°; N2-C4-C5-O6 -128°; C4-C5-N7-C8 -11°; C5-N7-C8-F9 -91°, 21.3